Proton affinities of CCCOC(=N)CCC (computed, isolated molecules, 298.15 K, from a machine-learned potential, ±0.02 eV):

| ion formed | atom | proton affinity (eV) |
| --- | --- | --- |
| CCCOC(=[NH2+])CCC | N | 9.917 |
| CCC[OH+]C(=N)CCC | O | 8.263 |